Proton affinities (computed, gas phase, 298.15 K, ±0.02 eV)

**CS(=O)c1ccncn1**

ion formed: atom, proton affinity (eV)
- CS(=O)c1ccnc[nH+]1: N, 9.189
- CS(=O)c1cc[nH+]cn1: N, 9.092
- CS(=[OH+])c1ccncn1: O, 9.083

**CS(=O)c1ncccn1**

- CS(=[OH+])c1ncccn1: O, 9.507
- CS(=O)c1nccc[nH+]1: N, 9.480

**CSc1nccc(F)n1**

- CSc1nc(F)cc[nH+]1: N, 9.324
- CSc1nccc(F)[nH+]1: N, 9.025
- C[SH+]c1nccc(F)n1: S, 8.274

**CSc1ncccn1**

- CSc1nccc[nH+]1: N, 9.470
- C[SH+]c1ncccn1: S, 8.488